Proton affinities, computed (isolated molecules, 298.15 K, from a machine-learned potential, ±0.02 eV)

CP(C)CP(C)(C)=O

ion formed: atom; proton affinity (eV)
- C[PH+](C)CP(C)(C)=O: P; 10.053
- CP(C)CP(C)(C)=[OH+]: O; 9.742

C=COC(C=Cc1ccc(F)cc1)SC

- C=COC(C=Cc1ccc(F)cc1)[SH+]C: S; 8.863

OCc1cccc2ccccc12

- [OH2+]Cc1cccc2ccccc12: O; 8.391

CC(=O)OCS(=O)(=O)NCS

- CC(=[OH+])OCS(=O)(=O)NCS: O; 8.608
- CC(=O)OCS(=O)(=[OH+])NCS: O; 8.583
- CC(=O)OCS(=O)(=O)NC[SH2+]: S; 8.342
- CC(=O)[OH+]CS(=O)(=O)NCS: O; 7.953

CC(=O)OCOc1cccc(C(C)(C)C)c1

- CC(=[OH+])OCOc1cccc(C(C)(C)C)c1: O; 8.812
- CC(=O)OC[OH+]c1cccc(C(C)(C)C)c1: O; 8.552

N#CCOCCl

- [NH+]#CCOCCl: N; 7.829
- N#CC[OH+]CCl: O; 7.130